Conformers, calculated (gas phase, atoms numbered as in the SMILES, hydrogens last, from a machine-learned potential, ±0.4 kJ/mol)

NC(=O)[C@@H]1CC[C@H](OC(F)(F)F)C1=O:

| conformer | shape | relative energy (kJ/mol) |
| --- | --- | --- |
| 1 | H15-N1-C2-O3 164°; N1-C2-C4-C5 172°; C6-C7-O8-C9 99°; C7-O8-C9-F10 -177°; hydrogen bond N1-H···O14 2.17 Å | 0.0 |
| 2 | H15-N1-C2-O3 164°; N1-C2-C4-C5 171°; C6-C7-O8-C9 133°; C7-O8-C9-F10 57°; hydrogen bond N1-H···O14 2.15 Å | 0.2 |
| 3 | H15-N1-C2-O3 165°; N1-C2-C4-C5 171°; C6-C7-O8-C9 -46°; C7-O8-C9-F10 79°; hydrogen bond N1-H···O14 2.18 Å | 5.7 |
| 4 | H15-N1-C2-O3 9°; N1-C2-C4-C5 166°; C6-C7-O8-C9 105°; C7-O8-C9-F10 -56°; hydrogen bond N1-H···O14 2.08 Å | 7.1 |

O=S(=O)(CC[C@@H]1CCCCC[C@@H]2[C@@H]1CCC[C@@H]2NO)[C@@H]1CCSC1:

| conformer | shape | relative energy (kJ/mol) |
| --- | --- | --- |
| 1 | O1-S2-C4-C5 71°; S2-C4-C5-C6 -61°; C4-C5-C6-C7 -56°; C16-C17-N18-O19 56°; C17-N18-O19-H50 126°; C11 on C12 equatorial; C6 on C13 equatorial; N18 on C17 axial | 0.0 |
| 2 | O1-S2-C4-C5 -152°; S2-C4-C5-C6 -72°; C4-C5-C6-C7 -56°; C16-C17-N18-O19 56°; C17-N18-O19-H50 124°; C11 on C12 equatorial; C6 on C13 equatorial; N18 on C17 axial | 2.5 |
| 3 | O1-S2-C4-C5 67°; S2-C4-C5-C6 -156°; C4-C5-C6-C7 -141°; C16-C17-N18-O19 -177°; C17-N18-O19-H50 -120° | 5.3 |
| 4 | O1-S2-C4-C5 -69°; S2-C4-C5-C6 163°; C4-C5-C6-C7 -166°; C16-C17-N18-O19 -177°; C17-N18-O19-H50 -124° | 10.1 |
| 5 | O1-S2-C4-C5 12°; S2-C4-C5-C6 -162°; C4-C5-C6-C7 -55°; C16-C17-N18-O19 -70°; C17-N18-O19-H50 126°; C11 on C12 equatorial; C6 on C13 equatorial; N18 on C17 axial | 10.9 |

O=S(=O)(CC[C@@H]1CCCCC[C@@H]2[C@@H]1CCC[C@@H]2NO)[C@H]1CCSC1:

| conformer | shape | relative energy (kJ/mol) |
| --- | --- | --- |
| 1 | O1-S2-C4-C5 -76°; S2-C4-C5-C6 62°; C4-C5-C6-C7 -177°; C16-C17-N18-O19 168°; C17-N18-O19-H50 111°; hydrogen bond O19-H···O1 2.04 Å | 0.0 |
| 2 | O1-S2-C4-C5 -173°; S2-C4-C5-C6 -165°; C4-C5-C6-C7 -55°; C16-C17-N18-O19 58°; C17-N18-O19-H50 127° | 7.5 |
| 3 | O1-S2-C4-C5 -178°; S2-C4-C5-C6 164°; C4-C5-C6-C7 -75°; C16-C17-N18-O19 147°; C17-N18-O19-H50 124° | 17.7 |
| 4 | O1-S2-C4-C5 -45°; S2-C4-C5-C6 -106°; C4-C5-C6-C7 -164°; C16-C17-N18-O19 60°; C17-N18-O19-H50 124° | 18.2 |
| 5 | O1-S2-C4-C5 35°; S2-C4-C5-C6 -175°; C4-C5-C6-C7 59°; C16-C17-N18-O19 -179°; C17-N18-O19-H50 -128° | 19.0 |

O=S(=O)(CC[C@@H]1CCCCC[C@@H]2[C@H]1CCC[C@@H]2NO)[C@H]1CCSC1:

| conformer | shape | relative energy (kJ/mol) |
| --- | --- | --- |
| 1 | O1-S2-C4-C5 -67°; S2-C4-C5-C6 -175°; C4-C5-C6-C7 68°; C16-C17-N18-O19 165°; C17-N18-O19-H50 127°; C11 on C12 axial; C6 on C13 equatorial; N18 on C17 equatorial | 0.0 |
| 2 | O1-S2-C4-C5 -178°; S2-C4-C5-C6 179°; C4-C5-C6-C7 69°; C16-C17-N18-O19 -173°; C17-N18-O19-H50 -125°; C11 on C12 axial; C6 on C13 equatorial; N18 on C17 equatorial | 2.7 |
| 3 | O1-S2-C4-C5 52°; S2-C4-C5-C6 -178°; C4-C5-C6-C7 -76°; C16-C17-N18-O19 -63°; C17-N18-O19-H50 124°; C11 on C12 axial; C6 on C13 equatorial; N18 on C17 equatorial | 10.4 |
| 4 | O1-S2-C4-C5 -68°; S2-C4-C5-C6 174°; C4-C5-C6-C7 -161°; C16-C17-N18-O19 72°; C17-N18-O19-H50 -126°; C11 on C12 axial; C6 on C13 equatorial; N18 on C17 equatorial | 13.3 |
| 5 | O1-S2-C4-C5 -180°; S2-C4-C5-C6 179°; C4-C5-C6-C7 68°; C16-C17-N18-O19 170°; C17-N18-O19-H50 -52°; C11 on C12 axial; C6 on C13 equatorial; N18 on C17 equatorial | 14.0 |

O=S(=O)(CC[C@@H]1CCCCC[C@@H]2[C@H]1CCC[C@H]2NO)[C@@H]1CCSC1:

| conformer | shape | relative energy (kJ/mol) |
| --- | --- | --- |
| 1 | O1-S2-C4-C5 -162°; S2-C4-C5-C6 -58°; C4-C5-C6-C7 -68°; C16-C17-N18-O19 -72°; C17-N18-O19-H50 127°; C11 on C12 axial; C6 on C13 equatorial; N18 on C17 axial | 0.0 |
| 2 | O1-S2-C4-C5 70°; S2-C4-C5-C6 178°; C4-C5-C6-C7 -76°; C16-C17-N18-O19 -72°; C17-N18-O19-H50 126°; C11 on C12 axial; C6 on C13 equatorial; N18 on C17 axial | 2.4 |
| 3 | O1-S2-C4-C5 -70°; S2-C4-C5-C6 174°; C4-C5-C6-C7 -79°; C16-C17-N18-O19 -164°; C17-N18-O19-H50 -128°; C11 on C12 axial; C6 on C13 equatorial; N18 on C17 axial | 3.4 |
| 4 | O1-S2-C4-C5 176°; S2-C4-C5-C6 173°; C4-C5-C6-C7 -77°; C16-C17-N18-O19 -56°; C17-N18-O19-H50 -123°; C11 on C12 axial; C6 on C13 equatorial; N18 on C17 axial | 6.0 |
| 5 | O1-S2-C4-C5 61°; S2-C4-C5-C6 -173°; C4-C5-C6-C7 66°; C16-C17-N18-O19 -67°; C17-N18-O19-H50 123° | 17.3 |

C=C[C@@H](OC/C=C/Cc1ccccc1)C(C)=O:

| conformer | shape | relative energy (kJ/mol) |
| --- | --- | --- |
| 1 | C1-C2-C3-O4 -3°; C2-C3-O4-C5 -156°; C3-O4-C5-C6 -69°; O4-C5-C6-C7 126°; C6-C7-C8-C9 132° | 0.0 |
| 2 | C1-C2-C3-O4 -2°; C2-C3-O4-C5 -165°; C3-O4-C5-C6 -165°; O4-C5-C6-C7 4°; C6-C7-C8-C9 -121° | 1.7 |
| 3 | C1-C2-C3-O4 -4°; C2-C3-O4-C5 -154°; C3-O4-C5-C6 -69°; O4-C5-C6-C7 117°; C6-C7-C8-C9 109° | 3.2 |
| 4 | C1-C2-C3-O4 144°; C2-C3-O4-C5 -145°; C3-O4-C5-C6 -65°; O4-C5-C6-C7 124°; C6-C7-C8-C9 130° | 3.7 |
| 5 | C1-C2-C3-O4 123°; C2-C3-O4-C5 -155°; C3-O4-C5-C6 74°; O4-C5-C6-C7 12°; C6-C7-C8-C9 115° | 5.6 |